**Geometry, computed (isolated molecules, Å, at the energy minimum)**

22
C6H11NO4
C -0.51 -1.76 2.61
C -0.71 1.08 -3.58
H -1.27 0.60 -4.37
H -0.84 -1.08 -0.35
H -0.52 1.71 0.90
H -1.23 1.96 -3.23
H -1.48 -1.32 2.44
N -0.51 0.86 1.46
H -0.29 1.12 2.41
H 1.77 1.26 0.27
C 0.12 -0.56 -0.40
H 0.87 -1.28 -0.74
O -0.62 0.11 -2.53
C 0.51 -0.03 0.98
O 0.48 1.64 -1.32
O 1.82 0.54 0.92
H 1.51 -1.82 1.74
C 0.02 0.52 -1.44
H 0.28 1.36 -3.92
O 0.42 -0.91 3.31
H -0.49 -2.80 2.92
C 0.65 -1.19 1.93

Structure: COC(=O)C[C@](N)(O)[C@@H]1CO1

32
C13H15NO3
C 1.57 -0.38 1.70
C 2.86 -0.92 1.76
H 3.05 -1.93 1.43
H -1.51 -2.57 0.18
H 0.75 -2.06 0.58
H 4.90 -0.55 2.32
C 3.90 -0.15 2.26
H 0.37 2.66 -1.92
H -3.76 0.62 -1.98
C -0.83 -0.91 1.34
H 2.41 2.65 2.94
H -2.63 -2.06 1.45
C -3.01 -0.07 -2.35
H -2.24 -1.14 -3.98
H 0.45 1.43 2.07
H 1.70 1.56 -2.37
C -2.00 -0.51 -1.33
H -1.14 -0.05 1.92
C 2.52 1.62 2.61
N 3.75 1.11 2.68
C 1.41 0.93 2.13
C -1.93 -1.71 0.71
C 0.90 1.74 -1.67
H 1.28 1.80 -0.66
H -3.72 -0.10 -4.33
O -1.33 1.58 -0.28
H -1.39 -1.32 -1.73
O 0.01 0.62 -1.80
C 0.47 -1.18 1.16
C -1.08 0.68 -1.04
O -2.71 -0.92 -0.19
C -2.99 -0.46 -3.62

Structure: C=C[C@H](OC/C=C/c1ccncc1)C(=O)OC

32
C13H15NO3
H 0.79 -3.13 -0.94
H -1.64 2.40 2.35
C 1.17 -1.29 -1.95
O -0.83 -1.14 1.70
H -3.06 -2.77 -1.56
C -1.42 -0.78 -0.63
C 1.78 -0.10 -1.84
H 1.05 -1.70 -2.95
O -1.51 0.89 1.02
N 2.24 2.16 1.78
H -1.97 0.78 3.04
C -3.56 -1.83 -1.38
C 1.59 1.99 -0.53
C 1.74 2.69 0.67
C -1.34 1.36 2.37
H 2.89 -0.92 0.58
C -2.89 -0.77 -0.93
O -0.88 -2.03 -0.93
C -1.21 -0.40 0.84
H 3.05 0.47 2.62
H -0.94 0.01 -1.22
C 2.63 0.89 1.71
H 1.17 2.48 -1.39
H 2.11 0.40 -2.74
H -4.62 -1.76 -1.58
C 0.54 -2.08 -0.85
H -3.39 0.17 -0.75
C 2.53 0.10 0.57
H -0.30 1.27 2.67
C 1.98 0.65 -0.59
H 0.86 -1.74 0.14
H 1.43 3.73 0.73

Structure: C=C[C@H](OC/C=C\c1ccncc1)C(=O)OC

26
C11H11ClO3
C 1.23 0.76 1.05
H -3.07 2.88 1.22
H 2.36 -2.31 0.71
H 1.25 2.81 0.43
H 3.04 1.34 0.79
C 0.69 1.92 0.70
C 0.44 -1.46 0.26
H 2.32 -3.90 -1.19
H -1.48 -0.82 -0.45
H -3.07 4.16 -0.02
C 0.47 -0.48 1.41
C -1.19 3.24 0.29
C 1.51 -2.33 0.04
H 0.94 -0.93 2.28
C -0.64 -1.50 -0.61
O -0.69 2.03 0.63
O -0.51 4.20 0.06
C 1.49 -3.22 -1.02
H -1.52 -2.41 -2.36
C 0.40 -3.24 -1.88
C -2.69 3.19 0.25
H -0.55 -0.20 1.68
H -3.00 2.45 -0.48
C -0.67 -2.38 -1.68
Cl 0.37 -4.35 -3.20
O 2.59 0.56 1.10

Structure: CC(=O)O/C=C(/O)Cc1ccc(Cl)cc1